## Tautomeric equilibria (computed, gas phase, 298.15 K, ±0.4 kcal/mol)

tautomer A,tautomer B,ΔH (A to B) (kcal/mol),ΔG (A to B) (kcal/mol),B at equilibrium (%)
C=C(C)CCOC(C)=O,C=C(C)CCOC(=C)O,26.3,26.5,<1
CC(=O)OCCBr,C=C(O)OCCBr,26.3,26.9,<1